## Calculated reaction thermochemistry (isolated molecules, 298.15 K, ±0.6 kcal/mol)

{"reaction": "C=NC(=O)CNC(C)=O + C (methane) → C=NC=O + CCNC(C)=O", "heat_of_reaction_kcal_per_mol": 12.0}
{"reaction": "C=NC(=O)CNC(C)=O + ClCl (chlorine) → C=NC(=O)CNC(=O)CCl + Cl (hydrogen chloride)", "heat_of_reaction_kcal_per_mol": -26.4}